## Bond dissociation enthalpy by substituent, calculated (isolated molecules, 298.15 K, ±0.5 kcal/mol)

substituent: molecule | product | bond dissociation enthalpy (kcal/mol)
vinyl: C=CCC#CCBr | C=C[CH]C#CCBr + [H] | 78.9
ethynyl: C#CCC#CCBr | C#C[CH]C#CCBr + [H] | 80.3
methylthio: CSCC#CCBr | CS[CH]C#CCBr + [H] | 81.4
acetyl: CC(=O)CC#CCBr | CC(=O)[CH]C#CCBr + [H] | 83.7
acetoxy: CC(=O)OCC#CCBr | CC(=O)O[CH]C#CCBr + [H] | 86.4
methyl: CCC#CCBr | C[CH]C#CCBr + [H] | 87.8
benzyl: BrCC#CCCc1ccccc1 | BrCC#C[CH]Cc1ccccc1 + [H] | 89.6
methylsulfonyl: CS(=O)(=O)CC#CCBr | CS(=O)(=O)[CH]C#CCBr + [H] | 91.0

cyano: Cc1ccc(-c2cccc(CC#N)c2)cc1 | Cc1ccc(-c2c[c]ccc2)cc1 + [CH2]C#N | 95.3
methoxycarbonyl: COC(=O)Cc1cccc(-c2ccc(C)cc2)c1 | [CH2]C(=O)OC + Cc1ccc(-c2c[c]ccc2)cc1 | 98.4
bromo: Cc1ccc(-c2cccc(CBr)c2)cc1 | Cc1ccc(-c2c[c]ccc2)cc1 + [CH2]Br | 102.6
H: Cc1ccc(-c2cccc(C)c2)cc1 | Cc1ccc(-c2c[c]ccc2)cc1 + [CH3] | 103.1
fluoromethyl: Cc1ccc(-c2cccc(CCF)c2)cc1 | Cc1ccc(-c2c[c]ccc2)cc1 + [CH2]CF | 103.7
trifluoromethyl: Cc1ccc(-c2cccc(CC(F)(F)F)c2)cc1 | Cc1ccc(-c2c[c]ccc2)cc1 + [CH2]C(F)(F)F | 105.6

dimethylamino: CC(=O)NC(c1ccccc1)N(C)C | CC(=O)NC(c1c[c]ccc1)N(C)C + [H] | 112.5
H: CC(=O)NCc1ccccc1 | CC(=O)NCc1c[c]ccc1 + [H] | 112.5
carboxy: CC(=O)NC(C(=O)O)c1ccccc1 | CC(=O)NC(C(=O)O)c1c[c]ccc1 + [H] | 112.7
methoxycarbonyl: COC(=O)C(NC(C)=O)c1ccccc1 | COC(=O)C(NC(C)=O)c1c[c]ccc1 + [H] | 112.8
methylthio: CSC(NC(C)=O)c1ccccc1 | CSC(NC(C)=O)c1c[c]ccc1 + [H] | 112.8
methylsulfonyl: CC(=O)NC(c1ccccc1)S(C)(=O)=O | CC(=O)NC(c1c[c]ccc1)S(C)(=O)=O + [H] | 113.1
nitro: CC(=O)NC(c1ccccc1)[N+](=O)[O-] | CC(=O)NC(c1c[c]ccc1)[N+](=O)[O-] + [H] | 113.2